# Deprotonation enthalpies (calculated, gas phase, 298.15 K, machine-learned potential, ±3 kJ/mol)

## CSCNS(=O)(=O)c1cccc(O)c1

| ion formed | atom | deprotonation enthalpy (kJ/mol) |
| --- | --- | --- |
| CSCNS(=O)(=O)c1cccc([O-])c1 | O | 1395 |
| CSC[N-]S(=O)(=O)c1cccc(O)c1 | N | 1408 |

## CSCNS(=O)(=O)c1cccc(OC(C)=O)c1

| ion formed | atom | deprotonation enthalpy (kJ/mol) |
| --- | --- | --- |
| CSC[N-]S(=O)(=O)c1cccc(OC(C)=O)c1 | N | 1410 |
| [CH2-]C(=O)Oc1cccc(S(=O)(=O)NCSC)c1 | C | 1468 |

## CSCNS(=O)(=O)c1cccc(S(C)(=O)=O)c1

| ion formed | atom | deprotonation enthalpy (kJ/mol) |
| --- | --- | --- |
| CSC[N-]S(=O)(=O)c1cccc(S(C)(=O)=O)c1 | N | 1384 |
| [CH2-]S(=O)(=O)c1cccc(S(=O)(=O)NCSC)c1 | C | 1481 |

## CSCNS(=O)(=O)c1cccc(S)c1

| ion formed | atom | deprotonation enthalpy (kJ/mol) |
| --- | --- | --- |
| CSCNS(=O)(=O)c1cccc([S-])c1 | S | 1369 |
| CSC[N-]S(=O)(=O)c1cccc(S)c1 | N | 1403 |

## CSc1cccc(S(=O)(=O)NCC(=O)O)c1

| ion formed | atom | deprotonation enthalpy (kJ/mol) |
| --- | --- | --- |
| CSc1cccc(S(=O)(=O)NCC(=O)[O-])c1 | O | 1341 |
| CSc1cccc(S(=O)(=O)[N-]CC(=O)O)c1 | N | 1368 |
| CSc1cccc(S(=O)(=O)N[CH-]C(=O)O)c1 | C | 1443 |

## CSc1cccc(S(=O)(=O)NCC(F)(F)F)c1

| ion formed | atom | deprotonation enthalpy (kJ/mol) |
| --- | --- | --- |
| CSc1cccc(S(=O)(=O)[N-]CC(F)(F)F)c1 | N | 1386 |

## CSc1cccc(S(=O)(=O)NCC=O)c1

| ion formed | atom | deprotonation enthalpy (kJ/mol) |
| --- | --- | --- |
| CSc1cccc(S(=O)(=O)[N-]CC=O)c1 | N | 1399 |
| CSc1cccc(S(=O)(=O)N[CH-]C=O)c1 | C | 1404 |